## Geometry, calculated (gas phase, Å, at the energy minimum)

### CSc1cc(C=O)c2cc(C)c(F)c([N+](=O)[O-])c2c1, C13H10FNO3S

29
CSc1cc(C=O)c2cc(C)c(F)c([N+](=O)[O-])c2c1
C -3.607 -1.746 -1.384
C 0.210 0.050 -0.326
H 2.166 0.833 -0.786
H -4.133 -1.129 -2.110
C -0.403 0.087 2.031
H 5.152 2.226 0.595
O -2.387 -0.629 3.199
C -0.144 -0.252 -1.663
H 3.691 2.483 -0.374
O 1.886 -0.494 -2.709
H -0.815 0.174 4.155
C -2.307 -1.115 -0.987
H 1.057 0.882 3.351
C 0.815 0.651 2.320
C -1.989 -0.817 0.318
H 4.344 0.835 -0.148
C -1.277 -0.146 3.204
O 0.404 0.807 -3.622
C 1.458 0.639 0.004
H -2.701 -1.034 1.099
F -1.641 -1.100 -3.241
H -4.239 -1.877 -0.510
S 3.268 1.649 1.849
C -1.354 -0.808 -1.972
N 0.785 0.041 -2.752
C 1.764 0.937 1.309
H -3.441 -2.719 -1.845
C 4.189 1.806 0.317
C -0.750 -0.235 0.679

Rotational constants (GHz): 0.424, 0.296, 0.178

### CSCOC(=O)/C=C\N(C)C, C7H13NO2S

24
CSCOC(=O)/C=C\N(C)C
S 0.511 0.330 -4.015
H -0.694 -1.662 -3.830
H -1.201 0.143 3.890
C -0.296 -0.896 -0.782
H 0.427 1.874 2.281
H 0.496 0.565 4.165
H 0.619 -2.111 2.302
C 0.478 1.714 -2.861
O -1.123 -0.012 -0.684
C 0.335 -1.317 1.619
C 0.061 1.126 1.577
C 0.349 -1.624 0.291
C -0.526 -0.841 -3.139
H -0.928 1.406 1.221
H 0.729 1.087 0.720
H -0.000 -1.136 4.080
H 0.997 2.535 -3.350
H 0.782 -2.574 0.019
H -1.466 -0.375 -2.856
H -0.544 2.006 -2.638
O 0.098 -1.399 -1.988
N 0.072 -0.156 2.246
C -0.171 -0.144 3.671
H 0.998 1.462 -1.940

Rotational constants (GHz): 2.240, 0.433, 0.389

### C=CO[C@H](/C=C\CN)OC, C7H13NO2

23
C=CO[C@H](/C=C\CN)OC
H 1.715 0.855 2.183
C 1.749 -1.310 -0.624
O 0.025 -1.271 1.638
H -1.773 2.994 -2.614
H -0.249 0.663 1.028
C 0.729 -0.937 2.756
H 1.072 -1.696 -1.388
C -0.020 -0.315 0.597
H 0.573 -1.680 3.524
H -0.450 1.738 -0.961
H 1.964 0.247 3.918
H -2.759 2.319 -1.516
H -2.318 -0.458 -2.008
H 2.687 -1.018 -1.086
C -1.103 -0.777 -0.337
H -1.528 -1.749 -0.127
C -1.533 -0.059 -1.375
H 1.935 -2.084 0.120
N -2.121 2.108 -2.272
C -1.016 1.285 -1.780
H -0.311 1.154 -2.605
O 1.225 -0.137 -0.020
C 1.506 0.128 2.949

Rotational constants (GHz): 2.344, 0.680, 0.649

### CC(C)CC(=O)Cc1ccc(F)cc1, C12H15FO

29
CC(C)CC(=O)Cc1ccc(F)cc1
F 4.589 -1.412 0.157
H 3.758 0.026 -1.816
H -2.237 1.317 -0.991
O -1.483 1.179 1.816
H -3.078 -0.441 0.606
H 1.269 0.576 2.423
C -1.412 -1.758 0.358
C 0.237 2.130 0.470
C 3.557 -0.556 0.228
C -2.354 -0.684 -0.173
C 1.816 0.464 1.496
H -1.962 -2.664 0.612
C -1.006 1.291 0.708
C -1.582 0.588 -0.500
C 2.131 1.043 -0.813
H 0.135 2.693 -0.458
H -0.887 -1.422 1.251
H -3.796 -0.429 -1.778
H 1.842 1.612 -1.686
C 2.883 -0.422 1.430
C 1.429 1.208 0.379
H -2.394 -1.411 -2.211
C -3.096 -1.179 -1.407
C 3.204 0.160 -0.899
H -3.658 -2.086 -1.186
H 0.343 2.823 1.303
H 3.193 -1.002 2.286
H -0.667 -2.019 -0.398
H -0.776 0.375 -1.208

Rotational constants (GHz): 1.104, 0.376, 0.340

### N[C@H]1C[C@H](S(N)(=O)=O)S[C@H](NS(=O)(=O)C2(N)CCC2)N1C=O, C9H19N5O5S3

41
N[C@H]1C[C@H](S(N)(=O)=O)S[C@H](NS(=O)(=O)C2(N)CCC2)N1C=O
H -3.068 -1.087 -0.973
C 0.560 -1.082 2.653
N 1.724 0.418 0.501
H -0.309 0.635 0.424
C -2.990 -0.060 -1.322
N 0.263 -0.303 -1.294
C -4.148 0.526 -2.163
H -2.722 0.599 -0.498
C 1.767 1.082 1.814
C -3.102 1.156 -3.111
S 0.083 -1.665 0.993
H -0.215 0.894 2.616
H -3.268 1.088 -4.182
N 3.103 -1.875 2.175
H -4.718 -0.255 -2.657
H 4.000 -1.875 2.642
H 1.062 0.661 3.787
H -1.461 -1.753 -2.850
H 3.052 -2.563 1.434
H 2.210 2.981 1.250
H -2.861 2.178 -2.828
H -4.823 1.209 -1.655
N 1.505 2.497 1.789
H 1.091 -0.688 -1.742
H 3.766 0.343 0.420
H 0.613 2.692 1.349
C -2.073 0.154 -2.542
H -1.471 -0.829 -4.207
S -0.470 0.883 -2.185
C 2.865 -0.068 -0.053
O 0.257 0.985 -3.411
S 1.915 -2.066 3.294
H 2.777 0.930 2.193
O 2.917 -0.853 -0.984
C 0.434 -0.092 0.112
O -0.659 2.027 -1.339
O 2.398 -1.440 4.485
H -0.241 -1.374 3.334
O 1.442 -3.413 3.310
N -1.965 -1.027 -3.346
C 0.761 0.428 2.768

Rotational constants (GHz): 0.460, 0.139, 0.131

### N[C@H]1C[C@H](S(N)(=O)=O)S[C@@H](NS(=O)(=O)C2(N)CCC2)N1C=O, C9H19N5O5S3

41
N[C@H]1C[C@H](S(N)(=O)=O)S[C@@H](NS(=O)(=O)C2(N)CCC2)N1C=O
C -0.409 1.185 -0.036
N 1.365 0.682 2.363
N -1.962 -1.385 -2.024
N 0.013 2.090 1.003
H 2.219 -0.092 -0.124
N 3.757 2.361 -2.330
H 4.092 3.087 -1.718
S 0.721 1.225 -1.470
H 3.385 1.786 1.059
O -0.725 3.481 2.658
C -3.441 -2.876 -0.593
H 1.434 2.814 2.254
C -2.171 -2.005 -0.752
H 2.447 2.956 0.116
H -2.655 -3.993 1.127
O 4.785 0.722 -0.835
H -0.902 -3.636 -1.361
H -3.811 -3.139 -1.581
C 1.323 1.941 1.611
C 2.428 1.961 0.564
H -0.501 -3.107 0.289
H -4.250 -2.463 0.006
N -0.600 -0.169 0.445
C -2.573 -3.985 0.045
C 2.237 0.922 -0.530
H 2.996 2.623 -2.939
H 2.302 0.520 2.713
H -2.714 -4.989 -0.343
O 3.297 -0.016 -2.702
H 0.759 0.758 3.173
O -3.044 0.242 0.264
H -1.027 -1.000 -2.101
C -1.304 -3.240 -0.432
C -0.937 2.842 1.653
S -2.110 -0.801 0.587
H -2.635 -0.646 -2.187
H 0.024 -0.419 1.208
S 3.632 0.888 -1.657
H -1.361 1.538 -0.428
H -1.914 2.808 1.154
O -2.169 -1.472 1.849

Rotational constants (GHz): 0.339, 0.160, 0.127